Calculated enthalpies of isomers (gas phase, 298.15 K)

**C10H10ClNO2 (±1 kJ/mol)**

isomer	ΔH relative to the lowest isomer listed (kJ/mol)
O=C(/C=C/c1ccncc1)OCCCl	0
O=C(/C=C\c1ccncc1)OCCCl	20

**C7H13NO2 (±0.8 kJ/mol)**

isomer	ΔH relative to the lowest isomer listed (kJ/mol)
CO[C@H]1C[C@H](N)CCC1=O	0
CO[C@H]1C[C@@H](N)CCC1=O	2

**C2H5BBrNO2 (±1.4 kJ/mol)**

isomer	ΔH relative to the lowest isomer listed (kJ/mol)
OB(O)C/N=C\Br	0
OB(O)[C@H]1N[C@@H]1Br	57

**C8H13NO3 (±0.9 kJ/mol)**

isomer	ΔH relative to the lowest isomer listed (kJ/mol)
CC[C@H]1C[C@@H](NC(C)=O)C(=O)O1	0
CC[C@H]1C[C@H](NC(C)=O)C(=O)O1	4

**C12H13ClO (±1 kJ/mol)**

isomer	ΔH relative to the lowest isomer listed (kJ/mol)
CC(=O)C/C=C/Cc1ccc(Cl)cc1	0
CC(=O)C/C=C\Cc1ccc(Cl)cc1	4

**C7H10O2 (±0.8 kJ/mol)**

isomer	ΔH relative to the lowest isomer listed (kJ/mol)
C=C/C=C/C(=O)CCO	0
C=C/C=C\C(=O)CCO	8

**C9H14O (±1.9 kJ/mol)**

isomer	ΔH relative to the lowest isomer listed (kJ/mol)
C=C(C)[C@H]1CC[C@@H](C=O)C1	0
C=C/C=C(/C(C)=O)C(C)C	19
C=C/C=C/C(=O)CC(C)C	19
C=CCCC(=O)C1CCC1	71
C#CCCO/C=C/C(C)C	188
COCC#CCC1CCC1	231

**C13H12N2O (±3 kJ/mol)**

isomer	ΔH relative to the lowest isomer listed (kJ/mol)
NC(=O)[C@H](c1ccccc1)c1ccncc1	0
C=C/C=C(\CN)C(=O)c1ccc(C#N)cc1	172